Calculated effects of one substituent (isolated molecules, 298.15 K, ±0.02 eV)

**Bond dissociation enthalpy**

| substituent | molecule | product | bond dissociation enthalpy (eV) |
| --- | --- | --- | --- |
| mercapto | O=[N+]([O-])OCCS | [CH2]O[N+](=O)[O-] + [CH2]S | 3.627 |
| methylsulfinyl | CS(=O)CCO[N+](=O)[O-] | [CH2]S(C)=O + [CH2]O[N+](=O)[O-] | 3.867 |
| ethyl | CCCCO[N+](=O)[O-] | [CH2]CC + [CH2]O[N+](=O)[O-] | 3.923 |
| 2-hydroxyethyl | O=[N+]([O-])OCCCCO | [CH2]O[N+](=O)[O-] + [CH2]CCO | 3.938 |
| methylsulfonyl | CS(=O)(=O)CCO[N+](=O)[O-] | [CH2]S(C)(=O)=O + [CH2]O[N+](=O)[O-] | 3.983 |

| substituent | molecule | product | bond dissociation enthalpy (eV) |
| --- | --- | --- | --- |
| phenyl | CC(C)(C)c1ccnc(-c2ccccc2)c1 | CC(C)(C)c1c[c]nc(-c2ccccc2)c1 + [H] | 4.628 |
| H | CC(C)(C)c1ccncc1 | CC(C)(C)c1c[c]ncc1 + [H] | 4.643 |
| formyl | CC(C)(C)c1ccnc(C=O)c1 | CC(C)(C)c1c[c]nc(C=O)c1 + [H] | 4.675 |
| mercapto | CC(C)(C)c1ccnc(S)c1 | CC(C)(C)c1c[c]nc(S)c1 + [H] | 4.676 |
| cyano | CC(C)(C)c1ccnc(C#N)c1 | CC(C)(C)c1c[c]nc(C#N)c1 + [H] | 4.683 |

**Proton affinity**

| substituent | molecule | product | proton affinity (eV) |
| --- | --- | --- | --- |
| mercapto | C=CCOC(=O)C(O)S | C=CC[OH+]C(=O)C(O)S | 7.898 |
| ethynyl | C#CC(O)C(=O)OCC=C | C#CC(O)C(=O)[OH+]CC=C | 7.945 |
| vinyl | C=CCOC(=O)C(O)C=C | C=CC[OH+]C(=O)C(O)C=C | 8.074 |
| methyl | C=CCOC(=O)C(C)O | C=CC[OH+]C(=O)C(C)O | 8.099 |
| isopropyl | C=CCOC(=O)C(O)C(C)C | C=CC[OH+]C(=O)C(O)C(C)C | 8.167 |